Distorted molecules, calculated positions (Å), displacements from the relaxed shape (Å), forces (eV/Å, ±0.009) and work on the way back, half of force times distance (eV). Atoms in the order of the SMILES, hydrogens last

C=C/C=C(/C(=O)CC)c1ccccc1:

atom x y z dx dy dz Fx Fy Fz work
C1 -3.473 -2.139 -1.142 -0.020 0.029 0.023 1.265 -2.138 -0.853 0.053
C2 -2.240 -1.673 -0.928 -0.003 -0.001 -0.026 -0.172 0.748 0.487 0.006
C3 -2.041 -0.313 -0.442 0.000 0.008 -0.025 -0.136 -0.398 -0.018 0.001
C4 -0.864 0.233 -0.117 -0.012 -0.005 -0.003 1.000 0.071 -0.462 0.005
C5 -0.856 1.670 0.329 -0.001 0.009 -0.036 3.189 -1.493 0.881 0.024
O6 -1.813 2.349 0.335 0.052 0.013 0.015 -3.059 1.728 -0.298 0.071
C7 0.461 2.215 0.899 0.025 0.002 -0.025 -1.270 -0.407 2.074 0.042
C8 0.307 3.610 1.505 0.023 -0.001 0.012 -0.555 0.050 -0.759 0.011
C9 0.449 -0.508 -0.235 0.022 0.003 -0.034 -2.518 -0.425 2.223 0.066
C10 0.691 -1.550 0.683 -0.017 -0.011 -0.017 0.889 0.671 -0.976 0.003
C11 1.899 -2.231 0.601 -0.003 0.016 -0.018 -1.192 -1.212 1.829 0.024
C12 2.820 -1.965 -0.345 -0.011 -0.029 0.022 0.461 2.245 -2.295 0.060
C13 2.573 -0.909 -1.262 0.014 0.007 0.011 -2.091 -0.531 1.848 0.006
C14 1.356 -0.180 -1.173 -0.011 0.028 0.016 2.345 -1.053 -0.876 0.035
H15 -4.351 -1.592 -1.037 -0.008 -0.019 -0.025 -1.196 1.037 0.305 0.009
H16 -3.578 -3.171 -1.511 0.003 0.003 0.024 -0.083 0.559 0.248 -0.004
H17 -1.371 -2.300 -1.061 -0.013 -0.016 0.002 -0.017 -0.034 -0.088 0.000
H18 -2.915 0.312 -0.305 0.006 0.011 -0.007 -0.108 -0.005 -0.086 0.000
H19 0.814 1.515 1.692 0.008 0.006 0.018 -0.233 0.218 -0.583 0.006
H20 1.180 2.176 0.151 -0.004 -0.013 0.025 1.451 0.055 -1.369 0.020
H21 -0.081 4.287 0.722 -0.004 -0.012 -0.009 0.224 -0.153 0.480 0.002
H22 1.265 3.981 1.857 0.027 0.007 -0.010 -0.018 0.018 0.066 0.001
H23 -0.428 3.612 2.322 0.010 -0.010 0.015 0.316 -0.033 -0.235 0.000
H24 -0.010 -1.783 1.446 0.006 -0.002 -0.020 -0.513 -0.123 0.397 0.005
H25 2.089 -3.031 1.315 -0.016 0.010 -0.009 -0.035 0.145 -0.093 -0.001
H26 3.746 -2.472 -0.419 -0.013 0.014 0.013 0.631 -0.575 0.076 0.008
H27 3.231 -0.677 -2.023 -0.043 -0.001 0.024 1.383 0.350 -1.308 0.046
H28 1.112 0.571 -1.877 -0.042 -0.006 0.026 0.041 0.688 -0.612 0.011

Sum of the work: 0.511 eV. Energy above the relaxed shape: 0.496 eV

FC/C=C/Cc1ccc(F)cc1:

atom x y z dx dy dz Fx Fy Fz work
F1 3.765 0.672 -2.040 0.034 0.107 -0.030 -0.822 -2.049 1.553 0.147
C2 3.193 -0.376 -1.150 0.028 0.002 0.021 -1.049 0.575 -3.797 0.054
C3 1.811 -0.016 -0.778 0.037 -0.010 0.007 -2.369 0.207 0.779 0.042
C4 1.109 1.069 -1.182 -0.048 -0.032 0.010 2.899 -0.329 -0.619 0.067
C5 -0.264 1.485 -0.845 -0.019 -0.016 -0.028 0.271 1.127 3.411 0.059
C6 -0.994 0.518 0.095 -0.048 -0.015 0.003 0.526 1.039 -0.748 0.022
C7 -1.728 -0.512 -0.488 -0.040 0.013 -0.058 0.614 0.091 4.258 0.135
C8 -2.276 -1.455 0.395 0.035 -0.005 -0.005 0.150 0.609 0.301 0.000
C9 -2.145 -1.343 1.769 0.032 -0.042 0.002 2.083 3.295 -1.251 0.037
F10 -2.727 -2.181 2.541 0.051 0.006 -0.039 -1.188 -1.932 1.651 0.068
C11 -1.395 -0.264 2.343 0.054 0.003 0.015 -1.238 -0.919 -0.538 0.039
C12 -0.865 0.675 1.501 -0.030 0.029 0.023 0.763 -0.177 -1.438 0.031
H13 3.161 -1.367 -1.706 -0.018 -0.032 -0.011 0.393 1.350 0.378 0.027
H14 3.799 -0.462 -0.325 -0.004 -0.003 -0.035 1.661 -0.011 1.761 0.034
H15 1.267 -0.740 -0.119 -0.007 -0.031 0.011 0.772 0.453 -0.521 0.013
H16 1.740 1.715 -1.831 0.052 -0.066 0.016 -0.916 -0.096 0.361 0.018
H17 -0.243 2.530 -0.319 -0.033 0.043 0.028 0.120 -1.660 -0.965 0.051
H18 -0.802 1.623 -1.718 0.025 -0.006 0.015 -1.194 0.277 -1.776 0.029
H19 -1.791 -0.630 -1.498 -0.011 -0.001 0.006 -0.237 -0.194 -2.541 0.006
H20 -2.855 -2.255 0.044 0.037 0.016 0.039 -0.674 -1.022 -0.520 0.031
H21 -1.328 -0.087 3.396 0.045 0.098 -0.006 -0.039 -0.430 0.483 0.023
H22 -0.207 1.461 1.894 0.054 0.000 -0.006 -0.525 -0.204 -0.220 0.014

Sum of the work: 0.947 eV. Energy above the relaxed shape: 0.947 eV

C1=CC(c2cccs2)C=CC1:

atom x y z dx dy dz Fx Fy Fz work
C1 -0.533 2.213 0.964 -0.039 -0.045 0.051 3.214 0.448 0.329 0.064
C2 -0.792 1.440 -0.071 -0.016 0.015 0.018 -1.224 -1.642 -1.120 0.013
C3 0.255 0.448 -0.678 0.049 0.004 -0.010 -1.764 -1.752 2.340 0.058
C4 -0.356 -0.961 -0.543 -0.009 -0.004 0.110 -0.447 -1.229 -5.346 0.290
C5 -0.632 -1.855 -1.816 -0.015 -0.090 -0.094 -0.104 1.586 8.059 0.449
C6 -1.205 -3.002 -1.359 -0.071 0.035 -0.013 0.604 -0.175 3.927 0.050
C7 -1.268 -3.136 0.198 -0.023 0.031 0.190 -1.474 -3.621 -7.248 0.728
S8 -0.828 -1.771 0.800 -0.103 -0.016 -0.026 1.463 3.619 3.541 0.150
C9 1.570 0.338 0.105 0.028 -0.169 0.080 -2.306 5.759 1.280 0.468
C10 1.722 1.349 1.089 -0.098 0.008 0.063 2.756 -4.150 -2.712 0.237
C11 0.932 2.392 1.657 0.089 0.063 0.076 -5.479 -2.227 -0.479 0.332
H12 -1.228 2.877 1.317 0.036 -0.049 0.041 -1.893 1.278 0.927 0.046
H13 -1.925 1.302 -0.452 -0.157 -0.117 0.072 2.831 0.461 0.688 0.224
H14 0.274 0.630 -1.736 -0.078 -0.051 -0.008 0.693 0.104 -0.511 0.028
H15 -0.515 -1.391 -2.691 -0.064 0.063 0.052 0.456 1.043 -3.513 0.073
H16 -1.456 -3.801 -1.963 -0.046 0.010 0.081 -0.667 -1.602 -1.016 0.034
H17 -1.634 -4.079 0.591 -0.031 -0.064 0.024 0.134 0.678 0.554 0.017
H18 2.408 -0.135 -0.330 0.115 0.055 -0.007 0.598 -0.738 0.019 -0.014
H19 2.718 1.354 1.432 -0.087 0.041 -0.043 1.317 -0.106 0.761 0.076
H20 1.325 3.330 1.371 0.077 -0.011 -0.117 0.376 1.201 0.529 0.023
H21 0.678 2.145 2.737 -0.048 -0.022 0.080 0.915 1.063 -1.005 0.074

Sum of the work: 3.421 eV. Energy above the relaxed shape: 3.742 eV

C=C[C@H](CCO)C[C@@H](C=C)C(=O)OC:

atom x y z dx dy dz Fx Fy Fz work
C1 -1.669 1.640 0.857 0.069 -0.016 0.029 -7.225 1.360 -2.139 0.291
C2 -0.480 1.344 1.137 0.011 -0.003 -0.044 3.832 -1.084 1.334 0.007
C3 0.089 -0.055 1.008 -0.035 -0.039 -0.055 -0.631 0.930 2.295 0.070
C4 0.544 -0.474 2.475 -0.107 0.029 0.062 7.069 0.557 -4.212 0.501
C5 -0.448 -0.570 3.420 -0.008 0.101 -0.026 -3.426 -5.066 3.719 0.290
O6 0.156 -1.151 4.698 -0.011 0.005 0.061 1.929 1.383 -4.151 0.134
C7 1.215 -0.022 0.019 -0.046 -0.009 -0.017 1.403 0.519 2.073 0.052
C8 0.745 0.318 -1.351 -0.059 0.004 0.038 1.161 -1.035 -1.544 0.066
C9 1.973 0.282 -2.265 0.001 -0.041 0.070 -0.266 1.371 -1.258 0.072
C10 2.344 1.360 -3.012 -0.028 -0.042 -0.008 -0.515 -0.225 1.248 -0.007
C11 -0.221 -0.774 -1.887 -0.045 -0.032 -0.034 1.610 3.787 1.105 0.116
O12 -0.026 -1.919 -1.917 -0.059 0.010 -0.098 0.932 -3.799 0.153 0.054
O13 -1.294 -0.201 -2.331 0.019 0.003 -0.012 -1.684 1.634 -0.344 0.011
C14 -2.249 -1.085 -2.786 0.015 0.075 0.016 -0.011 -3.921 -1.514 0.159
H15 -2.112 2.674 0.957 0.010 0.013 0.027 0.705 -1.231 0.003 0.004
H16 -2.420 0.887 0.416 -0.016 -0.019 -0.004 1.300 1.089 0.727 0.022
H17 0.097 2.169 1.573 -0.061 0.045 -0.007 0.506 -0.680 -0.195 0.030
H18 -0.706 -0.776 0.694 -0.057 -0.062 -0.028 0.464 0.608 0.115 0.034
H19 1.392 0.279 2.855 -0.003 0.077 0.059 -1.753 -1.204 -0.905 0.070
H20 1.188 -1.437 2.321 0.032 0.025 0.039 -1.437 1.281 0.596 -0.005
H21 -1.221 -1.384 3.084 -0.031 -0.005 0.006 1.039 1.411 0.482 0.018
H22 -0.994 0.300 3.601 -0.054 0.017 -0.026 -0.590 1.524 0.533 -0.022
H23 -0.515 -1.186 5.300 -0.009 0.036 -0.015 -2.702 -0.130 2.416 0.008
H24 2.001 0.757 0.380 -0.017 0.039 0.050 -1.225 -1.249 -0.674 0.031
H25 1.675 -1.006 0.114 -0.065 -0.011 0.084 0.346 0.003 -0.677 0.040
H26 0.269 1.297 -1.403 -0.038 0.015 0.011 0.005 -0.180 0.038 0.001
H27 2.496 -0.672 -2.382 -0.004 -0.054 0.062 -0.244 0.293 0.164 0.002
H28 1.855 2.349 -2.871 0.001 0.002 0.037 0.229 -0.924 -0.220 0.005
H29 3.199 1.344 -3.671 -0.030 -0.023 -0.009 0.020 -0.135 -0.003 -0.001
H30 -2.512 -1.898 -2.056 0.001 -0.024 -0.036 0.345 1.005 -0.351 0.006
H31 -3.125 -0.620 -3.119 0.011 -0.036 -0.031 -1.056 1.287 -0.021 0.029
H32 -1.890 -1.671 -3.703 -0.030 0.026 -0.047 -0.134 0.816 1.208 0.016

Sum of the work: 2.105 eV. Energy above the relaxed shape: 2.090 eV